# Bond dissociation enthalpy by substituent (computed, gas phase, 298.15 K, machine-learned potential, ±0.02 eV)

substituent,molecule,product,bond dissociation enthalpy (eV)
tert-butyl,CC(C)(C)c1ccc([SiH3])cc1,CC(C)(C)c1[c]cc([SiH3])cc1 + [H],4.817
4-methoxyphenyl,COc1ccc(-c2ccc([SiH3])cc2)cc1,COc1ccc(-c2[c]cc([SiH3])cc2)cc1 + [H],4.865
H,[SiH3]c1ccccc1 (silylbenzene),[SiH3]c1c[c]ccc1 + [H],4.874
methoxymethyl,COCc1ccc([SiH3])cc1,COCc1[c]cc([SiH3])cc1 + [H],4.875
acetamido,CC(=O)Nc1ccc([SiH3])cc1,CC(=O)Nc1[c]cc([SiH3])cc1 + [H],4.885

substituent,molecule,product,bond dissociation enthalpy (eV)
acetyl,CCNC(=O)C(N)C(C)=O,CCNC(=O)[C](N)C(C)=O + [H],3.169
methylthio,CCNC(=O)C(N)SC,CCNC(=O)[C](N)SC + [H],3.453
mercapto,CCNC(=O)C(N)S,CCNC(=O)[C](N)S + [H],3.470
cyclopropyl,CCNC(=O)C(N)C1CC1,CCNC(=O)[C](N)C1CC1 + [H],3.690
H,CCNC(=O)CN,CCNC(=O)[CH]N + [H],3.796